# Computed reaction enthalpies from bond strengths (isolated molecules, 298.15 K, bond dissociation enthalpies in kcal/mol, from a machine-learned potential, ±0.6 kcal/mol)

N#CCC(=O)OC(=O)CB(O)O + chloromethane (CCl) → methane (C) + N#CCC(=O)OC(=O)C(Cl)B(O)O: ΔH 0.9 kcal/mol
  broken: H-C in N#CCC(=O)OC(=O)CB(O)O 93.3, C-Cl in chloromethane (CCl) 83.6
  formed: H-C in methane (C) 104.7, C-Cl in N#CCC(=O)OC(=O)C(Cl)B(O)O 71.3

N#CCC(=O)OC(=O)CCN + hydrogen fluoride (F) → NCCF + N#CCC(=O)OC=O: ΔH 18.4 kcal/mol
  broken: C-C in N#CCC(=O)OC(=O)CCN 94.5, F-H in hydrogen fluoride (F) 136.3
  formed: C-F in NCCF 113.9, C-H in N#CCC(=O)OC=O 98.5